## Conformers of C[C@]1(Cl)OCC[C@@H]([N+](=O)[O-])[C@H]1Cl (computed, gas phase, atoms numbered as in the SMILES, hydrogens last, ±0.004 eV)

conformer,shape,energy above the lowest (eV)
1,C6-C7-N8-O9 14°; C1 on C2 equatorial; Cl3 on C2 axial; N8 on C7 axial; Cl12 on C11 equatorial,0.000
2,C6-C7-N8-O9 179°; C1 on C2 axial; Cl3 on C2 equatorial; N8 on C7 equatorial; Cl12 on C11 axial,0.074
3,C6-C7-N8-O9 -171°,0.129
4,C6-C7-N8-O9 -139°,0.259